## Deprotonation enthalpies of CCC(N)C(=O)OCBr, calculated (isolated molecules, 298.15 K, ±0.5 kcal/mol)

| ion formed | atom | deprotonation enthalpy (kcal/mol) |
| --- | --- | --- |
| CC[C-](N)C(=O)OCBr | C | 357.6 |
| CCC([NH-])C(=O)OCBr | N | 379.1 |